Conformers, computed (isolated molecules, atoms numbered as in the SMILES, hydrogens last, ±0.004 eV):

**CO/C(=C\c1ccncc1)C1CC1**

conformer: shape | relative energy (eV)
1: C1-O2-C3-C4 -169°; C3-C4-C5-C6 -5°; O2-C3-C11-C12 149° | 0.000
2: C1-O2-C3-C4 -169°; C3-C4-C5-C6 178°; O2-C3-C11-C12 -84° | 0.002
3: C1-O2-C3-C4 -159°; C3-C4-C5-C6 -3°; O2-C3-C11-C12 -87° | 0.003

**COC(=O)/C(=C/C(F)F)C1CC1**

1: C1-O2-C3-O4 1°; O2-C3-C5-C6 11°; C5-C6-C7-F8 107°; C3-C5-C10-C11 69° | 0.000
2: C1-O2-C3-O4 0°; O2-C3-C5-C6 -167°; C5-C6-C7-F8 -136°; C3-C5-C10-C11 138° | 0.006
3: C1-O2-C3-O4 -1°; O2-C3-C5-C6 -15°; C5-C6-C7-F8 -88°; C3-C5-C10-C11 -137° | 0.138

**COC(=O)/C(=C\C(F)F)C1CC1**

1: C1-O2-C3-O4 0°; O2-C3-C5-C6 159°; C5-C6-C7-F8 -131°; C3-C5-C10-C11 -153° | 0.000
2: C1-O2-C3-O4 0°; O2-C3-C5-C6 -169°; C5-C6-C7-F8 -111°; C3-C5-C10-C11 -161° | 0.010
3: C1-O2-C3-O4 -1°; O2-C3-C5-C6 -35°; C5-C6-C7-F8 -136°; C3-C5-C10-C11 -159° | 0.034
4: C1-O2-C3-O4 1°; O2-C3-C5-C6 -139°; C5-C6-C7-F8 122°; C3-C5-C10-C11 -51° | 0.050
5: C1-O2-C3-O4 4°; O2-C3-C5-C6 28°; C5-C6-C7-F8 62°; C3-C5-C10-C11 -169° | 0.066